Distorted molecules: calculated positions (nm) and forces (kJ/mol/nm, ±9); atoms in the order of the SMILES, hydrogens last

N#Cc1ccc([SiH3])cc1

Energy above the relaxed shape: 56.2 kJ/mol

{"atoms": ["N", "C", "C", "C", "C", "C", "Si", "C", "C", "H", "H", "H", "H", "H", "H", "H"],
 "positions": [[0.4162, 0.0401, -0.1877], [0.3007, 0.029, -0.1354], [0.1704, 0.0165, -0.0766], [0.124, 0.1143, 0.0115], [-0.0023, 0.1016, 0.0674], [-0.0843, -0.0078, 0.0374], [-0.2532, -0.0253, 0.1153], [-0.0359, -0.1045, -0.0516], [0.0901, -0.0932, -0.1084], [0.1867, 0.1991, 0.035], [-0.0374, 0.1785, 0.1349], [-0.3412, -0.0996, 0.0233], [-0.2442, -0.0989, 0.2429], [-0.3083, 0.109, 0.1416], [-0.0975, -0.1896, -0.0775], [0.1268, -0.168, -0.1772]],
 "forces": [[-7756.0, -745.0, 3514.0], [7645.0, 735.0, -3463.0], [142.0, 20.0, -64.0], [-18.0, 75.0, 60.0], [49.0, 32.0, -1.0], [-43.0, -30.0, -9.0], [-10.0, 6.0, 15.0], [6.0, 1.0, 6.0], [-25.0, -88.0, -45.0], [-5.0, -12.0, -5.0], [3.0, -4.0, -4.0], [0.0, -3.0, -2.0], [4.0, 2.0, -7.0], [3.0, -4.0, -1.0], [8.0, 6.0, -3.0], [-3.0, 7.0, 9.0]]}

C=C[C@H](O/C=C/Cl)c1cccs1

Energy above the relaxed shape: 93.1 kJ/mol

{"atoms": ["C", "C", "C", "O", "C", "C", "Cl", "C", "C", "C", "C", "S", "H", "H", "H", "H", "H", "H", "H", "H", "H"],
 "positions": [[0.0816, 0.2512, 0.1264], [0.037, 0.1351, 0.181], [-0.0119, 0.0152, 0.1039], [0.0729, -0.1013, 0.157], [0.0181, -0.2206, 0.1353], [-0.0873, -0.2584, 0.0635], [-0.1405, -0.4208, 0.0513], [0.0011, 0.0279, -0.0405], [-0.0969, 0.0608, -0.136], [-0.0444, 0.0656, -0.2651], [0.0862, 0.0342, -0.2731], [0.1485, 0.0008, -0.1247], [0.0711, 0.266, 0.0196], [0.1127, 0.3325, 0.188], [0.0444, 0.123, 0.2847], [-0.1116, 0.0037, 0.1284], [0.0803, -0.3009, 0.1899], [-0.1425, -0.1814, 0.0059], [-0.1931, 0.0724, -0.0972], [-0.1096, 0.0858, -0.3447], [0.154, 0.0255, -0.3709]],
 "forces": [[-1218.0, -1595.0, -25.0], [1072.0, 1174.0, -1595.0], [3099.0, 109.0, 827.0], [-1571.0, 2287.0, -753.0], [1497.0, -3024.0, 1339.0], [-526.0, 1715.0, -664.0], [60.0, -32.0, 41.0], [-176.0, -12.0, -2503.0], [2341.0, -724.0, 2168.0], [-1463.0, 191.0, -116.0], [1820.0, -112.0, -3510.0], [1247.0, -406.0, 2021.0], [262.0, 110.0, 30.0], [219.0, 305.0, 250.0], [-71.0, -297.0, 1374.0], [-2051.0, -866.0, 650.0], [-1057.0, 1216.0, -886.0], [154.0, -984.0, 339.0], [-1583.0, 436.0, -216.0], [-376.0, 271.0, -1181.0], [-1683.0, 237.0, 2412.0]]}

N#C[C@](N)(Cc1ccco1)C(F)F

Energy above the relaxed shape: 128.1 kJ/mol

{"atoms": ["N", "C", "C", "N", "C", "C", "C", "C", "C", "O", "C", "F", "F", "H", "H", "H", "H", "H", "H", "H", "H"],
 "positions": [[0.2513, 0.1235, -0.0765], [0.1423, 0.1323, -0.027], [0.0121, 0.1347, 0.0307], [0.0031, 0.0908, 0.1808], [-0.0848, 0.042, -0.0473], [-0.0388, -0.1059, -0.0549], [0.0301, -0.1753, -0.1345], [0.0425, -0.3065, -0.0894], [-0.0178, -0.3053, 0.037], [-0.0668, -0.1749, 0.0599], [-0.0502, 0.2721, 0.0207], [0.0354, 0.3534, 0.0995], [-0.0502, 0.3216, -0.0986], [0.0328, -0.0135, 0.1817], [0.0802, 0.143, 0.2279], [-0.1812, 0.0402, 0.0011], [-0.0871, 0.0726, -0.1492], [0.0592, -0.1452, -0.2321], [0.0918, -0.3949, -0.1312], [-0.0397, -0.3777, 0.1179], [-0.1406, 0.286, 0.0719]],
 "forces": [[-3768.0, 330.0, 1711.0], [4955.0, -406.0, -2030.0], [-2687.0, -1485.0, 1722.0], [1862.0, -656.0, -1658.0], [1411.0, -2265.0, -45.0], [-2923.0, 4748.0, 4822.0], [2463.0, -2016.0, -5175.0], [-418.0, -2049.0, 3058.0], [27.0, 717.0, -623.0], [148.0, -1845.0, -175.0], [2676.0, 792.0, 2925.0], [-284.0, -134.0, -592.0], [-151.0, 446.0, -1845.0], [-636.0, 2211.0, 0.0], [-790.0, -573.0, -309.0], [-278.0, 358.0, 4.0], [-414.0, 579.0, -700.0], [338.0, 359.0, -437.0], [-278.0, 700.0, -5.0], [331.0, 645.0, -860.0], [-1587.0, -456.0, 209.0]]}

CC/N=C/C=C/C(F)(F)F

Energy above the relaxed shape: 108.3 kJ/mol

{"atoms": ["C", "C", "N", "C", "C", "C", "C", "F", "F", "F", "H", "H", "H", "H", "H", "H", "H", "H"],
 "positions": [[-0.1924, -0.2877, -0.0345], [-0.0919, -0.2227, 0.0632], [-0.0837, -0.0822, 0.0585], [0.0178, -0.0255, 0.0261], [0.0194, 0.1278, 0.0072], [0.1361, 0.1854, -0.0308], [0.1489, 0.334, -0.0384], [0.1883, 0.371, -0.1546], [0.0266, 0.3968, -0.0062], [0.2413, 0.3879, 0.0495], [-0.1839, -0.3916, -0.0185], [-0.2833, -0.2487, -0.0155], [-0.16, -0.2581, -0.1361], [-0.1126, -0.2575, 0.1669], [0.0102, -0.2668, 0.0478], [0.1153, -0.0742, 0.0013], [-0.0635, 0.1733, 0.0313], [0.2324, 0.1396, -0.0495]],
 "forces": [[3847.0, 1180.0, -549.0], [1349.0, -2189.0, 910.0], [-4212.0, -1004.0, 875.0], [3906.0, 3668.0, -1856.0], [5706.0, -4329.0, -902.0], [-1041.0, 680.0, 985.0], [-1327.0, 834.0, 2649.0], [187.0, 829.0, -1919.0], [1867.0, -772.0, -704.0], [-1009.0, -897.0, -554.0], [-261.0, -1107.0, -117.0], [-3087.0, 881.0, 481.0], [-334.0, -434.0, 355.0], [-351.0, 524.0, -491.0], [-494.0, 151.0, -305.0], [-496.0, -26.0, 163.0], [-3946.0, 2587.0, 985.0], [-305.0, -577.0, -6.0]]}

C=C[C@H]1CC[C@H]1c1ccccc1

Energy above the relaxed shape: 234.4 kJ/mol

{"atoms": ["C", "C", "C", "C", "C", "C", "C", "C", "C", "C", "C", "C", "H", "H", "H", "H", "H", "H", "H", "H", "H", "H", "H", "H", "H", "H"],
 "positions": [[0.0195, -0.0212, -0.3072], [0.0512, -0.0666, -0.1897], [-0.0437, -0.1519, -0.0878], [0.0312, -0.2749, -0.0531], [0.0537, -0.21, 0.0886], [-0.0562, -0.1012, 0.0455], [-0.0333, 0.0456, 0.0819], [-0.1066, 0.1452, 0.0089], [-0.0882, 0.2836, 0.0407], [-0.0068, 0.3259, 0.1368], [0.0717, 0.2249, 0.2159], [0.0494, 0.0962, 0.1821], [-0.0687, -0.0437, -0.3531], [0.0938, 0.0317, -0.3606], [0.1476, -0.0442, -0.135], [-0.135, -0.1586, -0.1519], [-0.0478, -0.3537, -0.0324], [0.1073, -0.3136, -0.1035], [0.0408, -0.253, 0.1765], [0.1519, -0.1579, 0.0818], [-0.1507, -0.1291, 0.0916], [-0.178, 0.1025, -0.0654], [-0.1573, 0.3526, -0.0241], [0.0008, 0.4252, 0.1569], [0.144, 0.2582, 0.2921], [0.1064, 0.0112, 0.2309]],
 "forces": [[1648.0, 332.0, 14.0], [194.0, -981.0, 4843.0], [466.0, 1886.0, -7460.0], [-5097.0, -928.0, 4768.0], [1416.0, 3813.0, -4495.0], [1034.0, 581.0, 4074.0], [-1674.0, 2058.0, -1853.0], [677.0, -1484.0, 912.0], [-3580.0, -951.0, -3625.0], [2517.0, -3284.0, 2469.0], [-1449.0, 3214.0, -1470.0], [1650.0, -3877.0, 865.0], [-2229.0, -409.0, -1057.0], [435.0, 540.0, -654.0], [-798.0, -32.0, -1137.0], [287.0, -392.0, 735.0], [998.0, 328.0, -563.0], [3082.0, -1207.0, -2210.0], [-449.0, -2352.0, 3516.0], [-456.0, -332.0, 477.0], [-206.0, -163.0, -81.0], [552.0, 1042.0, 388.0], [1586.0, -885.0, 1463.0], [372.0, 2521.0, 628.0], [-570.0, -347.0, -462.0], [-409.0, 1312.0, -89.0]]}

OC/C=C\C=C\c1cccs1

Energy above the relaxed shape: 353.0 kJ/mol

{"atoms": ["O", "C", "C", "C", "C", "C", "C", "C", "C", "C", "S", "H", "H", "H", "H", "H", "H", "H", "H", "H", "H"],
 "positions": [[0.106, 0.2357, -0.3685], [0.1698, 0.1654, -0.2519], [0.1581, 0.0198, -0.2638], [0.0973, -0.0518, -0.1846], [0.0365, -0.0152, -0.0435], [-0.018, -0.0951, 0.0339], [-0.0815, -0.085, 0.149], [-0.1403, -0.1658, 0.2453], [-0.1921, -0.1055, 0.3701], [-0.1861, 0.0274, 0.3529], [-0.1115, 0.074, 0.2108], [0.0102, 0.2014, -0.3703], [0.2664, 0.2148, -0.2734], [0.1209, 0.2075, -0.1627], [0.2029, -0.0249, -0.3467], [0.0949, -0.1613, -0.1905], [0.0311, 0.0916, -0.0146], [-0.0154, -0.2264, 0.0099], [-0.1312, -0.2658, 0.2352], [-0.2378, -0.156, 0.4499], [-0.2074, 0.1208, 0.4366]],
 "forces": [[-2437.0, -1741.0, 679.0], [-409.0, 2874.0, -1643.0], [3224.0, 4695.0, -3818.0], [-4338.0, -5156.0, 8277.0], [3210.0, 5251.0, -6217.0], [-331.0, -10520.0, -1135.0], [-3883.0, 2304.0, 6826.0], [362.0, 1383.0, 981.0], [721.0, -601.0, -3193.0], [-386.0, 3865.0, 3313.0], [478.0, 1898.0, -744.0], [2067.0, 850.0, -102.0], [119.0, -1035.0, 1075.0], [549.0, -354.0, -158.0], [620.0, -440.0, -1325.0], [-57.0, 375.0, -473.0], [220.0, -501.0, -349.0], [142.0, 3588.0, 70.0], [16.0, -3161.0, -268.0], [-270.0, -646.0, 734.0], [387.0, -2927.0, -2530.0]]}